# Calculated conformers (gas phase, atoms numbered as in the SMILES, hydrogens last, ±0.4 kJ/mol)

## COC(=O)[C@@H]1CCC[C@H]1OC(F)(F)F

conformer	shape	relative energy (kJ/mol)
1	C1-O2-C3-O4 -1°; O2-C3-C5-C6 -85°; C8-C9-O10-C11 -152°; C9-O10-C11-F12 -54°	0.00
2	C1-O2-C3-O4 0°; O2-C3-C5-C6 -76°; C8-C9-O10-C11 -151°; C9-O10-C11-F12 -175°	0.11
3	C1-O2-C3-O4 0°; O2-C3-C5-C6 -91°; C8-C9-O10-C11 -154°; C9-O10-C11-F12 66°	0.51
4	C1-O2-C3-O4 -1°; O2-C3-C5-C6 -77°; C8-C9-O10-C11 -101°; C9-O10-C11-F12 177°	1.44
5	C1-O2-C3-O4 0°; O2-C3-C5-C6 -82°; C8-C9-O10-C11 -98°; C9-O10-C11-F12 57°	1.78

## COC(=O)[C@@H]1CCC[C@H]1[Si](C)(C)COC(F)(F)F

conformer	shape	relative energy (kJ/mol)
1	C1-O2-C3-O4 2°; O2-C3-C5-C6 -165°; C8-C9-Si10-C11 -55°; C9-Si10-C13-O14 66°; Si10-C13-O14-C15 178°	0.00
2	C1-O2-C3-O4 0°; O2-C3-C5-C6 -176°; C8-C9-Si10-C11 62°; C9-Si10-C13-O14 -75°; Si10-C13-O14-C15 178°	2.50
3	C1-O2-C3-O4 -1°; O2-C3-C5-C6 -100°; C8-C9-Si10-C11 52°; C9-Si10-C13-O14 176°; Si10-C13-O14-C15 -180°	4.31
4	C1-O2-C3-O4 -1°; O2-C3-C5-C6 -89°; C8-C9-Si10-C11 -64°; C9-Si10-C13-O14 177°; Si10-C13-O14-C15 -179°	5.69
5	C1-O2-C3-O4 -1°; O2-C3-C5-C6 39°; C8-C9-Si10-C11 -39°; C9-Si10-C13-O14 -51°; Si10-C13-O14-C15 176°	5.73